# Bonds broken and formed, computed (isolated molecules, 298.15 K, bond dissociation enthalpies in kJ/mol, ±2 kJ/mol)

C=CC=CC(=O)OC(F)(F)F + CCl (chloromethane) -> CC(=O)OC(F)(F)F + C=CC=CCl
Broken: C-C in C=CC=CC(=O)OC(F)(F)F 450, C-Cl in CCl (chloromethane) 350
Formed: C-C in CC(=O)OC(F)(F)F 398, C-Cl in C=CC=CCl 401
ΔH = 800 - 799 = 1 kJ/mol